Calculated conformers of NC(=O)[C@H]1C[C@@H]1NC(=O)c1nnsn1 (gas phase, atoms numbered as in the SMILES, hydrogens last, from a machine-learned potential, ±0.004 eV)

conformer	shape	relative energy (eV)
1	H15-N1-C2-O3 -157°; N1-C2-C4-C5 -172°; C5-C6-N7-C8 -127°; C6-N7-C8-O9 3°; N7-C8-C10-N11 3°	0.000
2	H15-N1-C2-O3 -11°; N1-C2-C4-C5 -173°; C5-C6-N7-C8 -127°; C6-N7-C8-O9 4°; N7-C8-C10-N11 -177°	0.044
3	H15-N1-C2-O3 171°; N1-C2-C4-C5 145°; C5-C6-N7-C8 -37°; C6-N7-C8-O9 -1°; N7-C8-C10-N11 178°	0.144